Enthalpies of homolysis, calculated (isolated molecules, 298.15 K, ±0.4 kcal/mol)

CC=CCC

bond	radicals formed	enthalpy of homolysis (kcal/mol)
C-C	[CH3] (methyl radical) + [CH]=CCC	101.7
C-C	[CH]=CC + [CH2]C (ethyl radical)	100.2
C-C	[CH2]C=CC + [CH3] (methyl radical)	74.7
C-H	[CH2]C=CCC + [H] (hydrogen atom)	87.2
C-H	C[C]=CCC + [H] (hydrogen atom)	108.1
C-H	CC=[C]CC + [H] (hydrogen atom)	108.4
C-H	C[CH]C=CC + [H] (hydrogen atom)	84.5
C-H	[CH2]CC=CC + [H] (hydrogen atom)	101.5

CC=CCC(C)=O

bond	radicals formed	enthalpy of homolysis (kcal/mol)
C-C	[CH3] (methyl radical) + [CH]=CCC(C)=O	101.5
C-C	[CH]=CC + [CH2]C(C)=O	94.9
C-C	[CH2]C=CC + C[C]=O (acetyl radical)	68.4
C-C	CC=CC[C]=O + [CH3] (methyl radical)	84.1
C-H	[CH2]C=CCC(C)=O + [H] (hydrogen atom)	87.3
C-H	C[C]=CCC(C)=O + [H] (hydrogen atom)	108.3
C-H	CC=[C]CC(C)=O + [H] (hydrogen atom)	108.9
C-H	CC=C[CH]C(C)=O + [H] (hydrogen atom)	79.6
C-H	[CH2]C(=O)CC=CC + [H] (hydrogen atom)	96.1

CC=CCCO

bond	radicals formed	enthalpy of homolysis (kcal/mol)
C-C	[CH3] (methyl radical) + [CH]=CCCO	101.9
C-C	[CH]=CC + [CH2]CO	102.3
C-C	[CH2]C=CC + [CH2]O	73.0
C-O	[CH2]CC=CC + [OH] (hydroxyl radical)	95.6
C-H	[CH2]C=CCCO + [H] (hydrogen atom)	87.7
C-H	C[C]=CCCO + [H] (hydrogen atom)	108.4
C-H	CC=[C]CCO + [H] (hydrogen atom)	108.5
C-H	CC=C[CH]CO + [H] (hydrogen atom)	87.6
C-H	CC=CC[CH]O + [H] (hydrogen atom)	94.8
O-H	CC=CCC[O] + [H] (hydrogen atom)	106.2